Computed bond strengths of CN(C)c1c[nH]c2ccccc12 (gas phase, 298.15 K, ±0.5 kcal/mol)

bond	radicals formed	bond dissociation enthalpy (kcal/mol)
C-N	methyl radical, [CH3] + C[N]c1c[nH]c2ccccc12	64.5
C-N	C[N]C + [c]1c[nH]c2ccccc12	99.5
C-H	[CH2]N(C)c1c[nH]c2ccccc12 + hydrogen atom, [H]	91.9
C-H	CN(C)c1[c][nH]c2ccccc12 + hydrogen atom, [H]	109.8
N-H	CN(C)C1=C[N]c2ccccc21 + hydrogen atom, [H]	80.4
C-H	CN(C)c1c[nH]c2[c]cccc12 + hydrogen atom, [H]	113.3
C-H	CN(C)c1c[nH]c2c[c]ccc12 + hydrogen atom, [H]	112.9
C-H	CN(C)c1c[nH]c2cc[c]cc12 + hydrogen atom, [H]	113.0
C-H	CN(C)c1c[nH]c2ccc[c]c12 + hydrogen atom, [H]	112.3